**Computed isomers of C7H10F3NO (isolated molecules, 298.15 K, from a machine-learned potential, ±0.5 kcal/mol)**

isomer: relative enthalpy (kcal/mol)
CC(=O)NC/C=C/CC(F)(F)F: 0.0
C/N=C(/CCC(C)=O)C(F)(F)F: 15.9
C/N=C(\CC1CC1)OC(F)(F)F: 31.9